Electron affinities of radicals, calculated (gas phase, 298.15 K, from a machine-learned potential, ±2 kJ/mol):

radical: anion, electron affinity (kJ/mol)
[NH]C=CC[SiH3]: [NH-]C=CC[SiH3], 120.1
CC#CCCC[CH]C(C)=O: CC#CCCC[CH-]C(C)=O, 171.1
[CH2]C(=O)CCCCC#CC: [CH2-]C(=O)CCCCC#CC, 187.8
[CH2]S(=O)(=O)OC=C: C=COS([CH2-])(=O)=O, 258.7
N#Cc1ccc(C2[CH]C(=O)NC2=O)cc1: N#Cc1ccc(C2[CH-]C(=O)NC2=O)cc1, 261.3
CC=CC([NH])=O: CC=CC([NH-])=O, 272.3
N#Cc1ccc([C]2CC(=O)NC2=O)cc1: N#Cc1ccc([C-]2CC(=O)NC2=O)cc1, 281.9
CC(C)c1cnc(OC=O)c(SC[N]S(=O)(=O)c2ccccc2)n1: CC(C)c1cnc(OC=O)c(SC[N-]S(=O)(=O)c2ccccc2)n1, 365.8
N#Cc1ccc(C2CC(=O)[N]C2=O)cc1: N#Cc1ccc(C2CC(=O)[N-]C2=O)cc1, 438.8